Vibrations of N#Cc1ccc(CO/C=C/B(O)O)cc1, C10H10BNO3, calculated (isolated molecules, harmonic)

Harmonic vibrations (cm^-1): 26, 29, 39, 87, 122, 137, 142, 190, 218, 297, 315, 360, 392, 406, 427, 468, 498, 518, 548, 553, 557, 616, 653, 662, 708, 738, 828, 832, 846, 859, 884, 973, 989, 995, 1001, 1011, 1034, 1039, 1050, 1130, 1173, 1196, 1219, 1231, 1274, 1297, 1316, 1337, 1370, 1396, 1410, 1418, 1445, 1499, 1548, 1615, 1660, 1666, 2281, 3038, 3103, 3166, 3176, 3200, 3206, 3209, 3213, 3868, 3900
Zero-point energy: 500 kJ/mol
Entropy at 298.15 K (vibrations below 60 cm^-1 counted as 60): 496.6 J/(mol K)
Rotational constants (GHz): 0.949, 0.291, 0.253